**Computed enthalpies of homolysis (gas phase, 298.15 K, ±0.02 eV)**

COc1coc(C=O)n1

bond,radicals formed,enthalpy of homolysis (eV)
C-O,[CH3] + [O]c1coc(C=O)n1,2.731
C-H,COc1coc([C]=O)n1 + [H],4.028
C-H,[CH2]Oc1coc(C=O)n1 + [H],4.281
C-C,COc1co[c]n1 + [CH]=O,4.464
C-O,C[O] + O=Cc1n[c]co1,4.685
C-H,COc1[c]oc(C=O)n1 + [H],5.314

COc1coc(CN)n1

bond,radicals formed,enthalpy of homolysis (eV)
C-O,[CH3] + NCc1nc([O])co1,2.522
C-N,[CH2]c1nc(OC)co1 + [NH2],3.061
C-H,COc1coc([CH]N)n1 + [H],3.387
C-H,[CH2]Oc1coc(CN)n1 + [H],4.255
N-H,COc1coc(C[NH])n1 + [H],4.376
C-C,COc1co[c]n1 + [CH2]N,4.554
C-O,C[O] + NCc1n[c]co1,4.642
C-H,COc1[c]oc(CN)n1 + [H],5.287

COc1coc(Cc2ccccc2)n1

bond,radicals formed,enthalpy of homolysis (eV)
C-O,[CH3] + [O]c1coc(Cc2ccccc2)n1,2.524
C-H,COc1coc([CH]c2ccccc2)n1 + [H],3.386
C-C,[CH2]c1nc(OC)co1 + [c]1ccccc1,3.793
C-H,[CH2]Oc1coc(Cc2ccccc2)n1 + [H],4.249
C-C,COc1co[c]n1 + [CH2]c1ccccc1,4.334
C-O,C[O] + [c]1coc(Cc2ccccc2)n1,4.642
C-H,COc1coc(Cc2c[c]ccc2)n1 + [H],4.884
C-H,COc1coc(Cc2[c]cccc2)n1 + [H],4.892
C-H,COc1coc(Cc2cc[c]cc2)n1 + [H],4.896
C-H,COc1[c]oc(Cc2ccccc2)n1 + [H],5.291

COc1coc(N)n1

bond,radicals formed,enthalpy of homolysis (eV)
C-O,[CH3] + Nc1nc([O])co1,2.356
N-H,COc1coc([NH])n1 + [H],3.593
C-H,[CH2]Oc1coc(N)n1 + [H],4.250
C-O,C[O] + Nc1n[c]co1,4.653
C-H,COc1[c]oc(N)n1 + [H],4.979
C-N,COc1co[c]n1 + [NH2],5.001